**Reaction energies, calculated (isolated molecules, 298.15 K, machine-learned potential, ±0.6 kcal/mol)**

reaction: heat of reaction (kcal/mol)
COC(=O)C=CCC(F)(F)F + O ⇌ COC(=O)C(O)CCC(F)(F)F: -10.9
COC(=O)C=CCC(F)(F)F + C ⇌ C=CC(=O)OC + CCC(F)(F)F: 3.3
COC(=O)C=CCC(N)=O + Br ⇌ COC(=O)C(Br)CCC(N)=O: -12.6
COC(=O)C=CCC(N)=O + C ⇌ CC=CCC(N)=O + COC=O: 10.9
COC(=O)C=CCC1CC1 + Cl ⇌ COC(=O)C(Cl)CCC1CC1: -9.6
COC(=O)C=CCC1CC1 + [H][H] ⇌ COC(=O)CCCC1CC1: -27.3
COC(=O)C=CCCN + ClCl ⇌ COC(=O)C=CC(Cl)CN + Cl: -29.9
COC(=O)C=CCCN + O ⇌ COC(=O)CC(O)CCN: -12.1
COC(=O)C=CCCc1ccccc1 + Cl ⇌ COC(=O)CC(Cl)CCc1ccccc1: -14.3
COC(=O)C=CCCc1ccccc1 + Br ⇌ COC(=O)CC(Br)CCc1ccccc1: -16.6
COC(=O)C=CCSC + BrBr ⇌ COC(=O)C(Br)C(Br)CSC: -22.5
COC(=O)C=CCSC + Cl ⇌ COC(=O)C(Cl)CCSC: -9.6
COC(=O)C=CC[N+](=O)[O-] + Br ⇌ COC(=O)C(Br)CC[N+](=O)[O-]: -14.9
COC(=O)C=CC[N+](=O)[O-] + O ⇌ COC(=O)CC(O)C[N+](=O)[O-]: -13.2
COC(=O)CC=CBr + BrBr ⇌ COC(=O)CC(Br)C(Br)Br: -25.1
COC(=O)CC=CBr + O ⇌ CO + O=C(O)CC=CBr: 5.0
COC(=O)CC=CC#N + Br ⇌ COC(=O)CCC(Br)C#N: -12.3
COC(=O)CC=CC#N + [H][H] ⇌ COC(=O)CCCC#N: -29.9
COC(=O)CC=CC(C)(C)C + ClCl ⇌ COC(=O)CC=CC(C)(C)CCl + Cl: -28.6
COC(=O)CC=CC(C)(C)C + Br ⇌ COC(=O)CCC(Br)C(C)(C)C: -17.2
COC(=O)CC=CC(C)=O + [H][H] ⇌ COC(=O)CCCC(C)=O: -29.1
COC(=O)CC=CC(C)=O + [H][H] ⇌ COC(=O)CC=CC(C)O: -12.1
COC(=O)CC=CC(C)C + O ⇌ COC(=O)CCC(O)C(C)C: -11.8
COC(=O)CC=CC(C)C + O ⇌ COC(=O)CC(O)CC(C)C: -13.2